Electron affinities of radicals (calculated, gas phase, 298.15 K, from a machine-learned potential, ±0.6 kcal/mol)

| radical | anion | electron affinity (kcal/mol) |
| --- | --- | --- |
| CC(C)(C)COP(=O)(O)OP([O])(=O)O | CC(C)(C)COP(=O)(O)OP(=O)([O-])O | 121.1 |
| CC(C)(C)COP([O])(=O)OP(=O)(O)O | CC(C)(C)COP(=O)([O-])OP(=O)(O)O | 125.3 |